# Vibrations, computed (isolated molecules, harmonic)

## O/N=C/c1ccc(C(F)F)cc1, C8H7F2NO

Frequencies (harmonic, cm-1): 27, 54, 114, 115, 185, 208, 275, 346, 408, 419, 420, 448, 485, 520, 572, 644, 673, 738, 820, 859, 881, 903, 959, 984, 996, 1000, 1040, 1108, 1110, 1141, 1200, 1240, 1257, 1292, 1320, 1341, 1394, 1406, 1439, 1455, 1559, 1618, 1666, 1680, 3084, 3124, 3183, 3201, 3212, 3216, 3840
Zero-point energy: 366 kJ/mol
Entropy at 298.15 K (vibrations below 60 cm^-1 counted as 60): 429.4 J/(mol K)
Rotational constants (GHz): 3.296, 0.375, 0.340

## CC(=O)O[C@H]1CC(=O)N(OC(C)=O)C1, C8H11NO5

Frequencies (harmonic, cm-1): 42, 52, 57, 64, 77, 96, 106, 119, 180, 207, 303, 317, 339, 360, 408, 457, 520, 563, 594, 603, 612, 646, 712, 758, 808, 860, 872, 915, 942, 1002, 1014, 1036, 1068, 1070, 1074, 1084, 1109, 1191, 1223, 1238, 1240, 1277, 1281, 1312, 1339, 1391, 1407, 1414, 1421, 1455, 1480, 1481, 1485, 1487, 1522, 1800, 1808, 1848, 3058, 3068, 3070, 3082, 3134, 3143, 3143, 3148, 3153, 3184, 3186
Zero-point energy: 511 kJ/mol
Entropy at 298.15 K (vibrations below 60 cm^-1 counted as 60): 508.8 J/(mol K)
Rotational constants (GHz): 1.544, 0.371, 0.343